# Calculated geometry (isolated molecules, Å, at the energy minimum)

## CO[C@H]1CN[C@@H](C(=O)C/C=N/O)N1, C7H13N3O3

26
CO[C@H]1CN[C@@H](C(=O)C/C=N/O)N1
C 1.8768 0.5574 1.9434
O 1.2911 -0.5542 1.2933
C 2.0135 -0.9756 0.1415
C 1.2554 -2.1787 -0.4050
N 0.3067 -1.6095 -1.3868
C 0.5985 -0.1861 -1.4624
C -0.3723 0.6811 -0.6470
O -0.0432 1.8097 -0.3516
C -1.7175 0.0997 -0.2919
C -2.6135 1.1002 0.3498
N -3.7649 1.2992 -0.1540
O -4.4685 2.2609 0.5872
N 1.9676 -0.0578 -0.9724
H 1.3539 0.6842 2.8866
H 1.7655 1.4719 1.3567
H 2.9372 0.3757 2.1420
H 3.0485 -1.1796 0.4235
H 0.7348 -2.6813 0.4069
H 1.9382 -2.8788 -0.8827
H 0.4787 -2.0214 -2.2906
H 0.5194 0.1689 -2.4925
H -2.1838 -0.3187 -1.1835
H -1.5253 -0.7468 0.3727
H -2.2849 1.6521 1.2251
H -5.2937 2.3303 0.1034
H 2.1818 0.8973 -0.7115

Rotational constants (GHz): 1.486, 0.434, 0.394

## Nc1ccc2cnc(S(N)(=O)=O)c(O)c2c1, C9H9N3O3S

25
Nc1ccc2cnc(S(N)(=O)=O)c(O)c2c1
N -3.4272 -1.6345 1.9969
C -2.1654 -1.1289 1.7290
C -1.3163 -0.7902 2.8135
C -0.0845 -0.2359 2.5937
C 0.3657 0.0131 1.2783
C 1.6306 0.5931 1.0023
N 2.0685 0.8205 -0.2076
C 1.2595 0.4790 -1.2459
S 2.0030 0.7656 -2.8183
N 2.5504 2.2979 -2.7971
O 3.1411 -0.0722 -2.9555
O 0.9383 0.7262 -3.7864
C -0.0011 -0.0668 -1.1184
O -0.8204 -0.3853 -2.1314
C -0.4810 -0.3224 0.2021
C -1.7444 -0.8923 0.4348
H -3.8678 -2.1227 1.2365
H -3.5248 -2.1155 2.8740
H -1.6592 -0.9726 3.8236
H 0.5562 0.0165 3.4279
H 2.2816 0.8704 1.8234
H 1.8043 2.9739 -2.7121
H 3.2673 2.4188 -2.0936
H -0.3999 -0.0957 -2.9618
H -2.3744 -1.1399 -0.4077

Rotational constants (GHz): 1.263, 0.283, 0.242

## C[Si](C)(C)C[Si](C)(C)[C@H]1C[C@@H]2CCCC[C@@]2(OC(F)(F)F)CN1, C16H32F3NOSi2

55
C[Si](C)(C)C[Si](C)(C)[C@H]1C[C@@H]2CCCC[C@@]2(OC(F)(F)F)CN1
C 4.4241 -1.6828 -2.4360
Si 2.9435 -0.5617 -2.6488
C 3.3687 0.7826 -3.8769
C 1.5195 -1.5667 -3.3337
C 2.5259 0.2318 -1.0019
Si 1.6263 -0.7421 0.3203
C 1.8887 0.1179 1.9683
C 2.3179 -2.4734 0.5092
C -0.1951 -0.9503 -0.2250
C -1.1751 -1.2906 0.9033
C -1.5803 -0.0640 1.7158
C -2.5623 -0.3856 2.8360
C -2.8723 0.8606 3.6591
C -3.3964 1.9883 2.7752
C -2.4329 2.2890 1.6305
C -2.1092 1.0493 0.8047
O -3.3141 0.4642 0.2229
C -4.1000 1.1145 -0.6293
F -4.7732 2.1351 -0.0661
F -3.4668 1.6345 -1.6863
F -5.0043 0.2554 -1.0818
C -1.0512 1.3327 -0.2585
N -0.7818 0.1356 -1.0299
H 5.2875 -1.1238 -2.0706
H 4.7029 -2.1370 -3.3883
H 4.2249 -2.4883 -1.7286
H 3.6613 0.3587 -4.8387
H 2.5173 1.4430 -4.0505
H 4.1961 1.3959 -3.5168
H 0.6057 -0.9822 -3.4554
H 1.2834 -2.4219 -2.6985
H 1.7881 -1.9552 -4.3180
H 1.9485 1.1461 -1.1877
H 3.4767 0.5717 -0.5733
H 2.9547 0.1049 2.2078
H 1.3656 -0.3883 2.7813
H 1.5683 1.1605 1.9536
H 1.7973 -3.0051 1.3084
H 2.2093 -3.0617 -0.4030
H 3.3780 -2.4489 0.7680
H -0.1588 -1.8242 -0.8857
H -0.7330 -2.0317 1.5755
H -2.0746 -1.7369 0.4741
H -0.6832 0.3615 2.1759
H -2.1344 -1.1639 3.4716
H -3.4810 -0.7904 2.4062
H -1.9579 1.1915 4.1620
H -3.5971 0.6294 4.4405
H -3.5486 2.8926 3.3653
H -4.3680 1.7086 2.3670
H -1.4835 2.6456 2.0406
H -2.8187 3.0822 0.9899
H -1.3726 2.1266 -0.9282
H -0.1731 1.7058 0.2950
H -0.1808 0.3603 -1.8104

Rotational constants (GHz): 0.373, 0.127, 0.108

## C1CNCC[C@H]2CCNCC[C@H]2C1, C11H22N2

35
C1CNCC[C@H]2CCNCC[C@H]2C1
C 0.5785 2.3803 1.2051
C 1.8567 2.5817 0.3971
N 1.8759 1.9243 -0.9044
C 2.0864 0.4770 -0.8613
C 0.8359 -0.3201 -1.2389
C -0.4746 0.1923 -0.6452
C -1.6844 -0.4118 -1.3712
C -1.6902 -1.9277 -1.5976
N -1.3244 -2.7898 -0.4782
C -1.6487 -2.3074 0.8552
C -0.6432 -1.3227 1.4510
C -0.6453 0.0940 0.8795
C 0.3280 0.9511 1.7042
H -0.2763 2.7388 0.6280
H 0.6627 3.0395 2.0719
H 2.7040 2.2568 1.0217
H 1.9813 3.6505 0.2178
H 2.5945 2.3518 -1.4671
H 2.4459 0.1767 0.1272
H 2.8779 0.2119 -1.5645
H 1.0067 -1.3698 -0.9869
H 0.7301 -0.2768 -2.3267
H -0.4948 1.2590 -0.8780
H -2.5882 -0.1242 -0.8281
H -1.7697 0.0505 -2.3590
H -1.0166 -2.1759 -2.4188
H -2.6933 -2.2022 -1.9361
H -0.3389 -3.0039 -0.5174
H -1.7131 -3.1726 1.5184
H -2.6473 -1.8649 0.8298
H 0.3586 -1.7571 1.3496
H -0.8274 -1.2492 2.5279
H -1.6439 0.5090 1.0691
H 1.2828 0.4303 1.8118
H -0.0856 1.0004 2.7140

Rotational constants (GHz): 1.412, 0.562, 0.479

## C1CNCC[C@H]2CCNCC[C@@H]2C1, C11H22N2

35
C1CNCC[C@H]2CCNCC[C@@H]2C1
C 0.4151 1.8426 -1.4884
C -0.9684 2.1750 -2.0315
N -2.0675 1.5498 -1.3048
C -2.2562 0.1322 -1.6132
C -1.7778 -0.8265 -0.5093
C -0.6316 -0.3842 0.4097
C -0.7299 -1.2811 1.6545
C 0.3825 -1.2342 2.6944
N 1.6215 -1.7974 2.1686
C 2.5356 -0.8231 1.5867
C 1.8122 0.1898 0.7102
C 0.7599 -0.4007 -0.2455
C 0.8211 0.3602 -1.5766
H 0.4792 2.1901 -0.4557
H 1.1252 2.4434 -2.0604
H -0.9930 1.9023 -3.0986
H -1.1111 3.2550 -1.9717
H -2.9151 2.0503 -1.5223
H -1.7777 -0.1095 -2.5673
H -3.3221 -0.0474 -1.7602
H -1.5193 -1.7888 -0.9631
H -2.6335 -1.0227 0.1411
H -0.8385 0.6475 0.7112
H -1.6754 -1.0458 2.1522
H -0.7969 -2.3218 1.3237
H 0.0683 -1.8536 3.5355
H 0.5147 -0.2177 3.0888
H 2.1003 -2.3158 2.8897
H 3.2639 -1.3702 0.9841
H 3.0975 -0.2675 2.3510
H 1.3384 0.9448 1.3412
H 2.5764 0.7208 0.1380
H 1.0254 -1.4437 -0.4494
H 0.2239 -0.1473 -2.3346
H 1.8530 0.2952 -1.9281

Rotational constants (GHz): 1.411, 0.556, 0.447

## O=C(O)[C@H](CCF)C(F)(F)F, C5H6F4O2

17
O=C(O)[C@H](CCF)C(F)(F)F
O -1.9704 0.6066 -0.5676
C -1.2116 -0.3135 -0.7117
O -1.5734 -1.5056 -1.2066
C 0.2611 -0.2799 -0.3411
C 0.5165 0.6902 0.8076
C -0.1462 0.2377 2.0857
F 0.3193 -1.0286 2.4263
C 1.0852 0.1050 -1.5570
F 0.8183 1.3489 -1.9646
F 0.8622 -0.7101 -2.5890
F 2.3908 0.0474 -1.2767
H -2.5102 -1.4401 -1.4344
H 0.5722 -1.2882 -0.0721
H 1.5898 0.7741 0.9701
H 0.1287 1.6739 0.5447
H -1.2279 0.1724 1.9800
H 0.0957 0.9098 2.9064

Rotational constants (GHz): 1.335, 0.874, 0.689